Vibrations, computed (isolated molecules, harmonic):

CC(=O)Cc1ccc(-c2ccncc2)cc1, C14H13NO

Vibrational wavenumbers, cm⁻¹: 25, 37, 46, 69, 102, 107, 125, 204, 270, 287, 343, 375, 387, 414, 423, 497, 508, 551, 570, 626, 646, 678, 722, 747, 759, 800, 832, 834, 856, 869, 885, 898, 972, 982, 993, 1004, 1009, 1024, 1035, 1046, 1055, 1092, 1109, 1131, 1164, 1207, 1224, 1244, 1248, 1264, 1297, 1316, 1322, 1352, 1360, 1395, 1434, 1452, 1471, 1480, 1487, 1525, 1559, 1592, 1623, 1646, 1662, 1774, 3042, 3057, 3112, 3120, 3165, 3172, 3173, 3174, 3178, 3192, 3194, 3199, 3200
Zero-point energy: 147.3 kcal/mol
Entropy at 298.15 K (vibrations below 60 cm^-1 counted as 60): 498.5 J/(mol K)
Rotational constants (GHz): 1.724, 0.216, 0.206

CC(=O)[C@@](C)(c1cccc2ccc(C(=O)O)cc12)[C@@H]1CCC[C@@H]1C, C21H24O3

Vibrational wavenumbers, cm⁻¹: 36, 44, 59, 69, 85, 103, 109, 110, 112, 146, 150, 188, 203, 211, 223, 229, 256, 273, 290, 304, 317, 335, 338, 363, 401, 425, 429, 461, 491, 527, 533, 545, 572, 579, 597, 606, 627, 658, 673, 675, 716, 722, 763, 771, 782, 784, 816, 846, 858, 864, 870, 889, 906, 920, 935, 953, 970, 983, 987, 996, 1000, 1015, 1025, 1042, 1050, 1058, 1091, 1100, 1104, 1126, 1145, 1162, 1164, 1175, 1191, 1203, 1222, 1224, 1234, 1246, 1258, 1273, 1293, 1297, 1310, 1333, 1341, 1346, 1357, 1381, 1382, 1394, 1396, 1403, 1408, 1419, 1424, 1470, 1481, 1482, 1485, 1494, 1496, 1498, 1505, 1515, 1527, 1528, 1551, 1621, 1646, 1669, 1763, 1802, 3018, 3036, 3040, 3048, 3052, 3063, 3068, 3078, 3090, 3101, 3106, 3121, 3124, 3140, 3147, 3160, 3170, 3178, 3181, 3197, 3224, 3230, 3233, 3778
Zero-point energy: 255.0 kcal/mol
Entropy at 298.15 K (vibrations below 60 cm^-1 counted as 60): 642.2 J/(mol K)
Rotational constants (GHz): 0.428, 0.167, 0.132

CC(=O)[C@@](C)(c1cccc2ccc(C(=O)O)cc12)[C@H]1CCC[C@@H]1C, C21H24O3

Vibrational wavenumbers, cm⁻¹: 36, 44, 58, 70, 80, 91, 102, 107, 124, 132, 172, 191, 194, 213, 220, 227, 263, 265, 288, 296, 324, 331, 352, 357, 423, 427, 430, 456, 490, 516, 529, 543, 572, 582, 599, 600, 620, 637, 668, 675, 706, 718, 763, 783, 788, 811, 818, 850, 863, 872, 884, 896, 907, 922, 936, 946, 963, 972, 988, 991, 999, 1016, 1022, 1029, 1041, 1068, 1086, 1088, 1110, 1117, 1141, 1148, 1157, 1170, 1194, 1206, 1212, 1218, 1229, 1247, 1256, 1272, 1297, 1308, 1319, 1326, 1342, 1351, 1358, 1371, 1385, 1389, 1396, 1407, 1411, 1418, 1419, 1469, 1478, 1483, 1486, 1489, 1494, 1499, 1506, 1512, 1514, 1525, 1554, 1625, 1646, 1669, 1758, 1793, 3035, 3045, 3049, 3051, 3056, 3064, 3065, 3072, 3095, 3102, 3107, 3111, 3119, 3122, 3142, 3157, 3161, 3178, 3181, 3197, 3218, 3248, 3270, 3781
Zero-point energy: 254.9 kcal/mol
Entropy at 298.15 K (vibrations below 60 cm^-1 counted as 60): 643.5 J/(mol K)
Rotational constants (GHz): 0.420, 0.169, 0.135

C[Si](C)(C)N(C(=O)O)C1CCC1, C8H17NO2Si

Vibrational wavenumbers, cm⁻¹: 37, 43, 102, 105, 126, 138, 168, 169, 186, 205, 234, 243, 248, 261, 277, 363, 417, 455, 516, 518, 634, 652, 684, 696, 702, 739, 776, 778, 795, 806, 842, 870, 872, 877, 916, 932, 965, 998, 1047, 1066, 1142, 1186, 1202, 1241, 1262, 1263, 1264, 1290, 1290, 1292, 1298, 1298, 1393, 1443, 1455, 1464, 1465, 1469, 1475, 1480, 1483, 1490, 1518, 1783, 3027, 3032, 3033, 3070, 3077, 3082, 3104, 3108, 3110, 3120, 3124, 3132, 3140, 3141, 3155, 3163, 3810
Zero-point energy: 154.1 kcal/mol
Entropy at 298.15 K (vibrations below 60 cm^-1 counted as 60): 505.4 J/(mol K)
Rotational constants (GHz): 1.150, 0.630, 0.504

N#Cc1ccc(-c2ccc(B(O)O)cc2)cc1, C13H10BNO2

Vibrational wavenumbers, cm⁻¹: 24, 36, 58, 69, 105, 139, 178, 191, 213, 296, 363, 372, 403, 411, 423, 479, 494, 508, 513, 552, 566, 588, 603, 643, 656, 666, 738, 748, 764, 810, 836, 856, 860, 876, 972, 980, 992, 994, 1001, 1024, 1029, 1041, 1049, 1129, 1131, 1137, 1200, 1213, 1226, 1285, 1305, 1319, 1334, 1345, 1390, 1409, 1429, 1449, 1536, 1565, 1590, 1615, 1657, 1662, 2280, 3150, 3182, 3188, 3193, 3194, 3201, 3211, 3212, 3861, 3898
Zero-point energy: 128.1 kcal/mol
Entropy at 298.15 K (vibrations below 60 cm^-1 counted as 60): 504.2 J/(mol K)
Rotational constants (GHz): 2.254, 0.163, 0.154

COC(=O)[C@@H]1N[C@H]1CO, C5H9NO3

Vibrational wavenumbers, cm⁻¹: 68, 96, 112, 154, 199, 225, 238, 315, 384, 433, 503, 632, 724, 750, 845, 856, 917, 977, 1020, 1058, 1078, 1090, 1130, 1167, 1186, 1216, 1221, 1245, 1264, 1284, 1370, 1390, 1446, 1473, 1493, 1498, 1508, 1519, 1781, 3008, 3069, 3097, 3153, 3159, 3186, 3212, 3497, 3759
Zero-point energy: 92.9 kcal/mol
Entropy at 298.15 K (vibrations below 60 cm^-1 counted as 60): 398.8 J/(mol K)
Rotational constants (GHz): 4.216, 0.824, 0.762